Calculated reaction enthalpies from bond strengths (gas phase, 298.15 K, bond dissociation enthalpies in kJ/mol, ±2 kJ/mol)

CC(=O)OCNCN + methane (C) -> methyl acetate (COC(C)=O) + CNCN; broken O-C in CC(=O)OCNCN 365, C-H in methane (C) 438; formed O-C in methyl acetate (COC(C)=O) 365, C-H in CNCN 387; ΔH 803 - 752 = 51 kJ/mol